# Heats of reaction, computed (isolated molecules, 298.15 K, ±3 kJ/mol)

reaction                                                                                                                       heat of reaction (kJ/mol)
N#Cc1ccc(-c2ccc(C3CC3)cc2)cc1 + chlorine, ClCl -> N#Cc1ccc(-c2ccc(C3CC3)c(Cl)c2)cc1 + hydrogen chloride, Cl                    -120
N#Cc1ccc(-c2ccc(C3CC3)cc2)cc1 + chlorine, ClCl -> N#Cc1ccc(-c2ccc(C3CC3Cl)cc2)cc1 + hydrogen chloride, Cl                      -117
N#Cc1ccc(-c2ccc(C3CC3)cc2)cc1 + chlorine, ClCl -> N#Cc1ccc(-c2ccc(C3(Cl)CC3)cc2)cc1 + hydrogen chloride, Cl                    -117
N#Cc1ccc(-c2ccc(C3CC3)cc2)cc1 + hydrogen, [H][H] -> CCCc1ccc(-c2ccc(C#N)cc2)cc1                                                -149
CSCC#CCC=O + methane, C -> CC#CCSC + acetaldehyde, CC=O                                                                        1
CSCC#CCC=O + hydrogen cyanide, C#N -> CSCC#CCC(O)C#N                                                                           -68
CSCC#CCC=O + hydrogen peroxide, OO -> CS(=O)CC#CCC=O + water, O                                                                -225
CSCC#CCC=O + methanol, CO -> COC(O)CC#CCSC                                                                                     -63
NC1CCN(N)C(=O)C1 + chlorine, ClCl -> NC1CC(=O)N(N)CC1Cl + hydrogen chloride, Cl                                                -127
NC1CCN(N)C(=O)C1 + chlorine, ClCl -> NC1CC(=O)N(N)C(Cl)C1 + hydrogen chloride, Cl                                              -138
FC(F)(F)OC(=S)Cc1ccccc1 + chlorine, ClCl -> FC(F)(F)OC(=S)Cc1cccc(Cl)c1 + hydrogen chloride, Cl                                -122
FC(F)(F)OC(=S)Cc1ccccc1 + chlorine, ClCl -> FC(F)(F)OC(=S)Cc1ccccc1Cl + hydrogen chloride, Cl                                  -121
FC(F)(F)OC(=S)Cc1ccccc1 + chlorine, ClCl -> FC(F)(F)OC(=S)C(Cl)c1ccccc1 + hydrogen chloride, Cl                                -105
FC(F)(F)OC(=S)Cc1ccccc1 + methane, C -> ethylbenzene, CCc1ccccc1 + FC(F)(F)OC=S                                                37
O=C(O)C1C2C(CF)C12 + methylamine, CN -> CNC(=O)C1C2C(CF)C12 + water, O                                                         -23
O=C(O)C1C2C(CF)C12 + hydrogen, [H][H] -> O=C(O)C1CC1CCF                                                                        -206
O=C(O)C1C2C(CF)C12 + chlorine, ClCl -> O=C(O)C1C2C(C(F)Cl)C12 + hydrogen chloride, Cl                                          -126
O=C(O)C1C2C(CF)C12 + methane, C -> CC1C2C(C(=O)O)C12 + fluoromethane, CF                                                       17
O=C(O)c1csc(F)n1 + nitric acid, O[N+](=O)[O-] -> O=C(O)c1nc(F)sc1[N+](=O)[O-] + water, O                                       -65
O=C(O)c1csc(F)n1 + chlorine, ClCl -> O=C(O)c1nc(F)sc1Cl + hydrogen chloride, Cl                                                -90
O=C(O)c1csc(F)n1 + methane, C -> Cc1csc(F)n1 + formic acid, O=CO                                                               25
O=C(O)c1csc(F)n1 + methylamine, CN -> CNC(=O)c1csc(F)n1 + water, O                                                             -47
CC(=O)NCCCCCC(C)C + methane, C -> CCCCC(C)C + CCNC(C)=O                                                                        11
CC(=O)NCCCCCC(C)C + chlorine, ClCl -> CC(=O)NCCCCC(Cl)C(C)C + hydrogen chloride, Cl                                            -136
CC(=O)NCCCCCC(C)C + methane, C -> CCCC(C)C + CCCNC(C)=O                                                                        11
CC(=O)NCCCCCC(C)C + chlorine, ClCl -> CC(=O)NCCCC(Cl)CC(C)C + hydrogen chloride, Cl                                            -138
CS(=O)(=O)C1CCC(NS(=O)(=O)C2NCCCS2)SC1 + chlorine, ClCl -> CS(=O)(=O)C1CCC(NS(=O)(=O)C2NCC(Cl)CS2)SC1 + hydrogen chloride, Cl  -121
CS(=O)(=O)C1CCC(NS(=O)(=O)C2NCCCS2)SC1 + hydrogen peroxide, OO -> CS(=O)(=O)C1CCC(NS(=O)(=O)C2NCCCS2=O)SC1 + water, O          -212
CS(=O)(=O)C1CCC(NS(=O)(=O)C2NCCCS2)SC1 + chlorine, ClCl -> CS(=O)(=O)C1CCC(NS(=O)(=O)C2NCCCS2)SC1Cl + hydrogen chloride, Cl    -97
CS(=O)(=O)C1CCC(NS(=O)(=O)C2NCCCS2)SC1 + hydrogen peroxide, OO -> CS(=O)(=O)C1CCC(NS(=O)(=O)C2NCCCS2)S(=O)C1 + water, O        -208
CSc1cnnc(Cl)c1 + hydrogen peroxide, OO -> CS(=O)c1cnnc(Cl)c1 + water, O                                                        -196
CSc1cnnc(Cl)c1 + nitric acid, O[N+](=O)[O-] -> CSc1cc(Cl)nnc1[N+](=O)[O-] + water, O                                           -82
CSc1cnnc(Cl)c1 + chlorine, ClCl -> CSc1cnnc(Cl)c1Cl + hydrogen chloride, Cl                                                    -98
CSc1cnnc(Cl)c1 + chlorine, ClCl -> CSc1cc(Cl)nnc1Cl + hydrogen chloride, Cl                                                    -106
COP(=O)(OC)OCC=CCSC + bromine, BrBr -> COP(=O)(OC)OCC(Br)C(Br)CSC                                                              -112
COP(=O)(OC)OCC=CCSC + hydrogen bromide, Br -> COP(=O)(OC)OCCC(Br)CSC                                                           -69
COP(=O)(OC)OCC=CCSC + hydrogen chloride, Cl -> COP(=O)(OC)OCCC(Cl)CSC                                                          -64
COP(=O)(OC)OCC=CCSC + chlorine, ClCl -> COP(=O)(OC)OCC=CC(Cl)SC + hydrogen chloride, Cl                                        -113
CCc1cc(C2CC2)oc1C(C)C + nitric acid, O[N+](=O)[O-] -> CCc1c(C(C)C)oc(C2CC2)c1[N+](=O)[O-] + water, O                           -130
CCc1cc(C2CC2)oc1C(C)C + hydrogen, [H][H] -> CCc1cc(C(C)C)oc1C(C)C                                                              -158
CCc1cc(C2CC2)oc1C(C)C + chlorine, ClCl -> CCc1c(C(C)C)oc(C2CC2)c1Cl + hydrogen chloride, Cl                                    -122
CCc1cc(C2CC2)oc1C(C)C + hydrogen, [H][H] -> CCCc1cc(CC)c(C(C)C)o1                                                              -153
C#Cc1oc(NC(C)=O)cc1CN + water, O -> C#Cc1oc(N)cc1CN + acetic acid, CC(=O)O                                                     8
C#Cc1oc(NC(C)=O)cc1CN + hydrogen, [H][H] -> C=Cc1oc(NC(C)=O)cc1CN                                                              -179
C#Cc1oc(NC(C)=O)cc1CN + chlorine, ClCl -> C#Cc1oc(NC(=O)CCl)cc1CN + hydrogen chloride, Cl                                      -110
C#Cc1oc(NC(C)=O)cc1CN + methane, C -> acetylene, C#C + CC(=O)Nc1cc(CN)c(C)o1                                                   29